**Enthalpies of homolysis, computed (isolated molecules, 298.15 K, some bonds left out, from a machine-learned potential, ±2 kJ/mol)**

**CC(C)C1CCN(F)C1**

| bond | radicals formed | enthalpy of homolysis (kJ/mol) |
| --- | --- | --- |
| C-C | [CH3] + C[CH]C1CCN(F)C1 | 369 |
| C-C | C[CH]C + FN1C[CH]CC1 | 358 |
| F-N | CC(C)C1CC[N]C1 + [F] | 289 |
| C-H | [CH2]C(C)C1CCN(F)C1 + [H] | 427 |
| C-H | C[C](C)C1CCN(F)C1 + [H] | 407 |
| C-H | CC(C)[C]1CCN(F)C1 + [H] | 404 |
| C-H | CC(C)C1[CH]CN(F)C1 + [H] | 411 |

**CC(C)C1CCNC1**

| bond | radicals formed | enthalpy of homolysis (kJ/mol) |
| --- | --- | --- |
| C-C | [CH3] + C[CH]C1CCNC1 | 371 |
| C-C | C[CH]C + [CH]1CCNC1 | 356 |
| C-H | [CH2]C(C)C1CCNC1 + [H] | 426 |
| C-H | C[C](C)C1CCNC1 + [H] | 407 |
| C-H | CC(C)[C]1CCNC1 + [H] | 403 |
| C-H | CC(C)C1[CH]CNC1 + [H] | 408 |
| C-H | CC(C)C1C[CH]NC1 + [H] | 377 |
| N-H | CC(C)C1CC[N]C1 + [H] | 382 |
| C-H | CC(C)C1[CH]NCC1 + [H] | 380 |